Calculated tautomers (gas phase, 298.15 K, machine-learned potential, ±0.5 kcal/mol):

tautomer A           tautomer B           ΔH (A to B) (kcal/mol)  ΔG (A to B) (kcal/mol)
CC(O)=CC#CS          CC(=O)CC#CS          -1.8                    -2.8
C=C(O)CC=C=S         CC(=O)CC#CS          -0.1                    -1.9
CC(O)=CC=C=S         CC(=O)CC#CS          5.3                     3.5
C=C(O)CCC#CC(N)=O    CC(=O)CCC#CC(N)=O    -11.9                   -13.3
CC(=O)CCC#CC(=N)O    CC(=O)CCC#CC(N)=O    -11.2                   -12.3
CC(O)=CCC#CC(N)=O    CC(=O)CCC#CC(N)=O    -10.8                   -12.4
C=C(O)CCC#CC(=N)O    CC(=O)CCC#CC(N)=O    -23.2                   -25.5
CC(O)=CCC#CC=C(O)O   CC(=O)CCC#CCC(=O)O   -25.4                   -26.5
CC(O)=CCC#CCC(=O)O   CC(=O)CCC#CCC(=O)O   -9.5                    -9.8
C=C(O)CCC#CC=C(O)O   CC(=O)CCC#CCC(=O)O   -26.5                   -27.5
C=C(O)CCC#CCC(=O)O   CC(=O)CCC#CCC(=O)O   -11.8                   -12.5
CC(O)=NC#CC=C(N)O    CC(=O)NC#CCC(N)=O    -22.1                   -22.6
CC(=O)NC#CC=C(N)O    CC(=O)NC#CCC(N)=O    -16.9                   -16.9
C=C(O)NC#CCC(N)=O    CC(=O)NC#CCC(N)=O    -23.6                   -23.3
CC(=O)NC#CCC(=N)O    CC(=O)NC#CCC(N)=O    -12.8                   -12.9
C=C(O)NC#CCCN        CC(=O)NC#CCCN        -23.0                   -22.9
CC(O)=NC#CCCN        CC(=O)NC#CCCN        -3.6                    -5.2
CC(O)=NC#CCc1ccco1   CC(=O)NC#CCc1ccco1   -5.4                    -6.0
C=C(O)NC#CCc1ccco1   CC(=O)NC#CCc1ccco1   -22.2                   -22.2
CC(O)=NCC#CCO        CC(=O)NCC#CCO        -12.8                   -13.5
C=C(O)NCC#CCO        CC(=O)NCC#CCO        -24.2                   -25.6
C=C(O)OC#CCc1ccncc1  CC(=O)OC#CCc1ccncc1  -25.6                   -25.7